**Computed heats of reaction (gas phase, 298.15 K, ±0.03 eV)**

reaction	ΔH (eV)	Gibbs energy of reaction (eV)
COC(=O)c1cccc(CC#N)c1 + C ⇌ CC#N + COC(=O)c1cccc(C)c1	0.010	-0.075
COC(=O)c1cccc(CC#N)c1 + O ⇌ CO + N#CCc1cccc(C(=O)O)c1	0.221	0.165
COC(=O)c1cccc(CC#N)c1 + C ⇌ COC=O + Cc1cccc(CC#N)c1	0.442	0.309
COC(=O)c1cccc(CC#N)c1 + O[N+](=O)[O-] ⇌ COC(=O)c1cccc(CC#N)c1[N+](=O)[O-] + O	-0.964	-0.895
COC(=O)c1cccc(CC#N)c1 + ClCl ⇌ N#CCc1cccc(C(=O)OCCl)c1 + Cl	-1.202	-1.167
COC(=O)c1cccc(CC#N)c1 + ClCl ⇌ COC(=O)c1ccc(Cl)c(CC#N)c1 + Cl	-1.278	-1.256
COC(=O)c1cccc(CC#N)c1 + ClCl ⇌ COC(=O)c1cc(Cl)cc(CC#N)c1 + Cl	-1.228	-1.208
COC(=O)c1cccc(CC#N)c1 + O ⇌ COC(=O)c1cccc(CC(N)=O)c1	-0.799	-0.318
COC(=O)c1cccc(CN)c1 + C ⇌ CN + COC(=O)c1cccc(C)c1	0.177	0.070
COC(=O)c1cccc(CN)c1 + O ⇌ CO + NCc1cccc(C(=O)O)c1	0.211	0.156
COC(=O)c1cccc(CN)c1 + O[N+](=O)[O-] ⇌ COC(=O)c1cc(CN)ccc1[N+](=O)[O-] + O	-1.052	-0.991
COC(=O)c1cccc(CN)c1 + O[N+](=O)[O-] ⇌ COC(=O)c1cccc(CN)c1[N+](=O)[O-] + O	-1.036	-0.954
COC(=O)c1cccc(CN)c1 + ClCl ⇌ NCc1cccc(C(=O)OCCl)c1 + Cl	-1.168	-1.145
COC(=O)c1cccc(CN)c1 + C ⇌ COC=O + Cc1cccc(CN)c1	0.443	0.311
COC(=O)c1cccc(CN)c1 + ClCl ⇌ COC(=O)c1cccc(C(N)Cl)c1 + Cl	-1.464	-1.415
COC(=O)c1cccc(CN)c1 + ClCl ⇌ COC(=O)c1ccc(Cl)c(CN)c1 + Cl	-1.299	-1.264
COC(=O)c1cccc(CO)c1 + ClCl ⇌ COC(=O)c1ccc(Cl)c(CO)c1 + Cl	-1.283	-1.245
COC(=O)c1cccc(CO)c1 + O[N+](=O)[O-] ⇌ COC(=O)c1cc(CO)ccc1[N+](=O)[O-] + O	-1.027	-0.965
COC(=O)c1cccc(CO)c1 + ClCl ⇌ O=C(OCCl)c1cccc(CO)c1 + Cl	-1.219	-1.182
COC(=O)c1cccc(CO)c1 + ClCl ⇌ COC(=O)c1cccc(C(O)Cl)c1 + Cl	-1.421	-1.381
COC(=O)c1cccc(CO)c1 + C ⇌ CO + COC(=O)c1cccc(C)c1	0.197	0.090
COC(=O)c1cccc(CO)c1 + O[N+](=O)[O-] ⇌ COC(=O)c1cc(CO)cc([N+](=O)[O-])c1 + O	-1.275	-1.216
COC(=O)c1cccc(CO)c1 + C ⇌ COC=O + Cc1cccc(CO)c1	0.430	0.301
COC(=O)c1cccc(CO)c1 + ClCl ⇌ COC(=O)c1cc(Cl)cc(CO)c1 + Cl	-1.248	-1.230